Reaction thermochemistry (calculated, gas phase, 298.15 K, ±3 kJ/mol)

{"reaction": "Cc1cccc(NC(=O)CBr)c1 + Cl -> Cc1cccc(NC(=O)CCl)c1 + Br", "type": "exchange of bromine for chlorine", "heat_of_reaction_kj_per_mol": 8, "delta_g_kj_per_mol": 8}
{"reaction": "Cc1cccc(NC(=O)CBr)c1 + O -> Cc1cccc(N)c1 + O=C(O)CBr", "type": "hydrolysis of the C(=O)-N bond", "heat_of_reaction_kj_per_mol": 26, "delta_g_kj_per_mol": 18}
{"reaction": "Cc1cccc(NC(=O)CBr)c1 + C -> CBr + CC(=O)Nc1cccc(C)c1", "type": "exchange of groups with methane", "heat_of_reaction_kj_per_mol": 11, "delta_g_kj_per_mol": 2}
{"reaction": "Cc1cccc(NC(=O)CBr)c1 + ClCl -> O=C(CBr)Nc1cccc(CCl)c1 + Cl", "type": "chlorination of a saturated carbon", "heat_of_reaction_kj_per_mol": -113, "delta_g_kj_per_mol": -108}
{"reaction": "Cc1cccc(NC(=O)CBr)c1 + C -> CCBr + Cc1cccc(NC=O)c1", "type": "exchange of groups with methane", "heat_of_reaction_kj_per_mol": 28, "delta_g_kj_per_mol": 19}
{"reaction": "Cc1cccc(NC(=O)CBr)c1 + O[N+](=O)[O-] -> Cc1cccc(NC(=O)CBr)c1[N+](=O)[O-] + O", "type": "nitration of the aromatic ring with nitric acid", "heat_of_reaction_kj_per_mol": -113, "delta_g_kj_per_mol": -102}
{"reaction": "Cc1cccc(NC(=O)CBr)c1 + ClCl -> Cc1cccc(NC(=O)C(Cl)Br)c1 + Cl", "type": "chlorination of a saturated carbon", "heat_of_reaction_kj_per_mol": -98, "delta_g_kj_per_mol": -94}
{"reaction": "Cc1cccc(NC(=O)CBr)c1 + O[N+](=O)[O-] -> Cc1ccc([N+](=O)[O-])c(NC(=O)CBr)c1 + O", "type": "nitration of the aromatic ring with nitric acid", "heat_of_reaction_kj_per_mol": -124, "delta_g_kj_per_mol": -116}